**Heats of reaction (computed, gas phase, 298.15 K, from a machine-learned potential, ±0.5 kcal/mol)**

reaction: ΔH (kcal/mol); Gibbs energy of reaction (kcal/mol)
- CCCOOC + ClCl (chlorine) ⇌ COOCC(C)Cl + Cl (hydrogen chloride): -31.5; -31.1
- CCCS(C)=O + C (methane) ⇌ CC (ethane) + CCS(C)=O: 2.6; 1.9
- CCC[Si](C)(C)C + ClCl (chlorine) ⇌ CC(Cl)C[Si](C)(C)C + Cl (hydrogen chloride): -32.4; -31.0